## Proton affinities of COP(=O)(CCCCC#N)OC (computed, isolated molecules, 298.15 K, from a machine-learned potential, ±0.02 eV)

ion formed: atom; proton affinity (eV)
COP(=[OH+])(CCCCC#N)OC: O; 9.526
COP(=O)(CCCCC#[NH+])OC: N; 8.714
COP(=O)(CCCCC#N)[OH+]C: O; 8.612